Computed bond dissociation enthalpies (gas phase, 298.15 K, ±0.5 kcal/mol)

C#CCC(N)CN:

| bond | radicals formed | bond dissociation enthalpy (kcal/mol) |
| --- | --- | --- |
| C-C | C#C[CH2] + N[CH]CN | 71.9 |
| C-C | C#CC[CH]N + [CH2]N | 77.3 |
| C-N | C#CCC([CH2])N + amino radical ([NH2]) | 87.1 |
| C-N | C#CC[CH]CN + amino radical ([NH2]) | 89.1 |
| C-H | C#C[CH]C(N)CN + hydrogen atom ([H]) | 89.9 |
| C-H | C#CC[C](N)CN + hydrogen atom ([H]) | 90.8 |
| C-H | C#CCC(N)[CH]N + hydrogen atom ([H]) | 91.1 |
| N-H | C#CCC(N)C[NH] + hydrogen atom ([H]) | 99.6 |
| N-H | C#CCC([NH])CN + hydrogen atom ([H]) | 100.7 |
| C-C | [C]#C + [CH2]C(N)CN | 126.2 |
| C-H | [C]#CCC(N)CN + hydrogen atom ([H]) | 133.1 |

CCC(=O)C(=O)CO:

| bond | radicals formed | bond dissociation enthalpy (kcal/mol) |
| --- | --- | --- |
| C-C | CC[C]=O + O=[C]CO | 75.3 |
| C-H | CCC(=O)C(=O)[CH]O + hydrogen atom ([H]) | 77.7 |
| C-C | CCC(=O)[C]=O + [CH2]O | 81.3 |
| C-C | methyl radical ([CH3]) + [CH2]C(=O)C(=O)CO | 83.3 |
| C-C | ethyl radical ([CH2]C) + O=[C]C(=O)CO | 85.4 |
| C-O | [CH2]C(=O)C(=O)CC + hydroxyl radical ([OH]) | 87.5 |
| C-H | C[CH]C(=O)C(=O)CO + hydrogen atom ([H]) | 89.2 |
| C-H | [CH2]CC(=O)C(=O)CO + hydrogen atom ([H]) | 102.3 |
| O-H | CCC(=O)C(=O)C[O] + hydrogen atom ([H]) | 110.2 |

Fc1ccncc1F:

| bond | radicals formed | bond dissociation enthalpy (kcal/mol) |
| --- | --- | --- |
| C-H | Fc1[c]nccc1F + hydrogen atom ([H]) | 108.4 |
| C-H | Fc1c[c]ncc1F + hydrogen atom ([H]) | 108.7 |
| C-H | Fc1[c]cncc1F + hydrogen atom ([H]) | 115.3 |
| C-F | Fc1[c]cncc1 + fluorine atom ([F]) | 123.5 |
| C-F | fluorine atom ([F]) + Fc1[c]ccnc1 | 124.4 |